Reaction enthalpies from bond strengths, computed (isolated molecules, 298.15 K, bond dissociation enthalpies in kJ/mol, machine-learned potential, ±2 kJ/mol)

NC(CCl)C[N+](=O)[O-] + ClCl (chlorine) -> NC(Cl)C[N+](=O)[O-] + ClCCl (dichloromethane); broken C-C in NC(CCl)C[N+](=O)[O-] 330.0, Cl-Cl in ClCl (chlorine) 242.0; formed C-Cl in NC(Cl)C[N+](=O)[O-] 322.2, C-Cl in ClCCl (dichloromethane) 329.8; ΔH 572.0 - 652.0 = -80.0 kJ/mol